Calculated bond strengths (isolated molecules, 298.15 K, from a machine-learned potential, ±2 kJ/mol):

COC(CC(C)(C)C)=NC[SiH3]

{"bond": "C-O", "radicals_formed": "[CH3] + CC(C)(C)CC([O])=NC[SiH3]", "bond_dissociation_enthalpy_kj_per_mol": 283.9}
{"bond": "C-O", "radicals_formed": "C[O] + CC(C)(C)C[C]=NC[SiH3]", "bond_dissociation_enthalpy_kj_per_mol": 397.1}
{"bond": "C-C", "radicals_formed": "CO[C]=NC[SiH3] + [CH2]C(C)(C)C", "bond_dissociation_enthalpy_kj_per_mol": 396.1}
{"bond": "C-C", "radicals_formed": "[CH2]C(=NC[SiH3])OC + C[C](C)C", "bond_dissociation_enthalpy_kj_per_mol": 331.8}
{"bond": "C-C", "radicals_formed": "COC(C[C](C)C)=NC[SiH3] + [CH3]", "bond_dissociation_enthalpy_kj_per_mol": 363.0}
{"bond": "C-N", "radicals_formed": "COC(=[N])CC(C)(C)C + [CH2][SiH3]", "bond_dissociation_enthalpy_kj_per_mol": 316.5}
{"bond": "C-Si", "radicals_formed": "[CH2]N=C(CC(C)(C)C)OC + [SiH3]", "bond_dissociation_enthalpy_kj_per_mol": 308.0}
{"bond": "C-H", "radicals_formed": "[CH2]OC(CC(C)(C)C)=NC[SiH3] + [H]", "bond_dissociation_enthalpy_kj_per_mol": 412.4}
{"bond": "C-H", "radicals_formed": "COC([CH]C(C)(C)C)=NC[SiH3] + [H]", "bond_dissociation_enthalpy_kj_per_mol": 389.0}
{"bond": "C-H", "radicals_formed": "[CH2]C(C)(C)CC(=NC[SiH3])OC + [H]", "bond_dissociation_enthalpy_kj_per_mol": 429.3}
{"bond": "C-H", "radicals_formed": "COC(CC(C)(C)C)=N[CH][SiH3] + [H]", "bond_dissociation_enthalpy_kj_per_mol": 363.0}
{"bond": "Si-H", "radicals_formed": "COC(CC(C)(C)C)=NC[SiH2] + [H]", "bond_dissociation_enthalpy_kj_per_mol": 387.8}

CCNC(=O)NC1CO1

{"bond": "C-C", "radicals_formed": "[CH3] + [CH2]NC(=O)NC1CO1", "bond_dissociation_enthalpy_kj_per_mol": 353.6}
{"bond": "C-N", "radicals_formed": "[CH2]C + [NH]C(=O)NC1CO1", "bond_dissociation_enthalpy_kj_per_mol": 385.4}
{"bond": "C-N", "radicals_formed": "CC[NH] + O=[C]NC1CO1", "bond_dissociation_enthalpy_kj_per_mol": 400.8}
{"bond": "C-N", "radicals_formed": "CCN[C]=O + [NH]C1CO1", "bond_dissociation_enthalpy_kj_per_mol": 381.5}
{"bond": "C-N", "radicals_formed": "CCNC([NH])=O + [CH]1CO1", "bond_dissociation_enthalpy_kj_per_mol": 413.9}
{"bond": "C-H", "radicals_formed": "[CH2]CNC(=O)NC1CO1 + [H]", "bond_dissociation_enthalpy_kj_per_mol": 428.5}
{"bond": "C-H", "radicals_formed": "C[CH]NC(=O)NC1CO1 + [H]", "bond_dissociation_enthalpy_kj_per_mol": 392.6}
{"bond": "N-H", "radicals_formed": "CC[N]C(=O)NC1CO1 + [H]", "bond_dissociation_enthalpy_kj_per_mol": 433.3}
{"bond": "N-H", "radicals_formed": "CCNC(=O)[N]C1CO1 + [H]", "bond_dissociation_enthalpy_kj_per_mol": 421.5}
{"bond": "C-H", "radicals_formed": "CCNC(=O)N[C]1CO1 + [H]", "bond_dissociation_enthalpy_kj_per_mol": 421.0}
{"bond": "C-H", "radicals_formed": "CCNC(=O)NC1[CH]O1 + [H]", "bond_dissociation_enthalpy_kj_per_mol": 430.5}

C[Si](C)(C)C(O)COC(F)(F)F

{"bond": "C-Si", "radicals_formed": "[CH3] + C[Si](C)C(O)COC(F)(F)F", "bond_dissociation_enthalpy_kj_per_mol": 390.0}
{"bond": "C-Si", "radicals_formed": "C[Si](C)C + O[CH]COC(F)(F)F", "bond_dissociation_enthalpy_kj_per_mol": 352.2}
{"bond": "C-O", "radicals_formed": "C[Si](C)(C)[CH]COC(F)(F)F + [OH]", "bond_dissociation_enthalpy_kj_per_mol": 375.5}
{"bond": "C-C", "radicals_formed": "C[Si](C)(C)[CH]O + [CH2]OC(F)(F)F", "bond_dissociation_enthalpy_kj_per_mol": 350.8}
{"bond": "C-O", "radicals_formed": "[CH2]C(O)[Si](C)(C)C + [O]C(F)(F)F", "bond_dissociation_enthalpy_kj_per_mol": 410.3}
{"bond": "C-O", "radicals_formed": "C[Si](C)(C)C(O)C[O] + F[C](F)F", "bond_dissociation_enthalpy_kj_per_mol": 440.4}
{"bond": "C-F", "radicals_formed": "C[Si](C)(C)C(O)CO[C](F)F + [F]", "bond_dissociation_enthalpy_kj_per_mol": 537.3}
{"bond": "C-H", "radicals_formed": "[CH2][Si](C)(C)C(O)COC(F)(F)F + [H]", "bond_dissociation_enthalpy_kj_per_mol": 422.5}
{"bond": "C-H", "radicals_formed": "C[Si](C)(C)[C](O)COC(F)(F)F + [H]", "bond_dissociation_enthalpy_kj_per_mol": 376.9}
{"bond": "O-H", "radicals_formed": "C[Si](C)(C)C([O])COC(F)(F)F + [H]", "bond_dissociation_enthalpy_kj_per_mol": 406.1}
{"bond": "C-H", "radicals_formed": "C[Si](C)(C)C(O)[CH]OC(F)(F)F + [H]", "bond_dissociation_enthalpy_kj_per_mol": 416.3}

C=COCC=CBr

{"bond": "C-O", "radicals_formed": "[CH]=C + [O]CC=CBr", "bond_dissociation_enthalpy_kj_per_mol": 422.7}
{"bond": "C-O", "radicals_formed": "C=C[O] + [CH2]C=CBr", "bond_dissociation_enthalpy_kj_per_mol": 205.8}
{"bond": "C-C", "radicals_formed": "[CH2]OC=C + [CH]=CBr", "bond_dissociation_enthalpy_kj_per_mol": 411.1}
{"bond": "C-Br", "radicals_formed": "[CH]=CCOC=C + [Br]", "bond_dissociation_enthalpy_kj_per_mol": 338.5}
{"bond": "C-H", "radicals_formed": "[CH]=COCC=CBr + [H]", "bond_dissociation_enthalpy_kj_per_mol": 472.9}
{"bond": "C-H", "radicals_formed": "C=[C]OCC=CBr + [H]", "bond_dissociation_enthalpy_kj_per_mol": 463.7}
{"bond": "C-H", "radicals_formed": "C=CO[CH]C=CBr + [H]", "bond_dissociation_enthalpy_kj_per_mol": 343.8}
{"bond": "C-H", "radicals_formed": "C=COC[C]=CBr + [H]", "bond_dissociation_enthalpy_kj_per_mol": 454.0}
{"bond": "C-H", "radicals_formed": "C=COCC=[C]Br + [H]", "bond_dissociation_enthalpy_kj_per_mol": 456.3}

CN(C)c1ncccc1Cc1ccccc1

{"bond": "C-N", "radicals_formed": "[CH3] + C[N]c1ncccc1Cc1ccccc1", "bond_dissociation_enthalpy_kj_per_mol": 292.1}
{"bond": "C-N", "radicals_formed": "C[N]C + [c]1ncccc1Cc1ccccc1", "bond_dissociation_enthalpy_kj_per_mol": 387.6}
{"bond": "C-C", "radicals_formed": "CN(C)c1[c]cccn1 + [CH2]c1ccccc1", "bond_dissociation_enthalpy_kj_per_mol": 361.7}
{"bond": "C-C", "radicals_formed": "[CH2]c1cccnc1N(C)C + [c]1ccccc1", "bond_dissociation_enthalpy_kj_per_mol": 376.1}
{"bond": "C-H", "radicals_formed": "[CH2]N(C)c1ncccc1Cc1ccccc1 + [H]", "bond_dissociation_enthalpy_kj_per_mol": 384.3}
{"bond": "C-H", "radicals_formed": "CN(C)c1n[c]ccc1Cc1ccccc1 + [H]", "bond_dissociation_enthalpy_kj_per_mol": 448.4}
{"bond": "C-H", "radicals_formed": "CN(C)c1nc[c]cc1Cc1ccccc1 + [H]", "bond_dissociation_enthalpy_kj_per_mol": 475.9}
{"bond": "C-H", "radicals_formed": "CN(C)c1ncc[c]c1Cc1ccccc1 + [H]", "bond_dissociation_enthalpy_kj_per_mol": 467.7}
{"bond": "C-H", "radicals_formed": "CN(C)c1ncccc1[CH]c1ccccc1 + [H]", "bond_dissociation_enthalpy_kj_per_mol": 341.6}
{"bond": "C-H", "radicals_formed": "CN(C)c1ncccc1Cc1[c]cccc1 + [H]", "bond_dissociation_enthalpy_kj_per_mol": 471.5}
{"bond": "C-H", "radicals_formed": "CN(C)c1ncccc1Cc1c[c]ccc1 + [H]", "bond_dissociation_enthalpy_kj_per_mol": 470.7}
{"bond": "C-H", "radicals_formed": "CN(C)c1ncccc1Cc1cc[c]cc1 + [H]", "bond_dissociation_enthalpy_kj_per_mol": 472.3}

CCCOC(=O)NCSC

{"bond": "C-C", "radicals_formed": "[CH3] + [CH2]COC(=O)NCSC", "bond_dissociation_enthalpy_kj_per_mol": 379.8}
{"bond": "C-C", "radicals_formed": "[CH2]C + [CH2]OC(=O)NCSC", "bond_dissociation_enthalpy_kj_per_mol": 373.1}
{"bond": "C-O", "radicals_formed": "[CH2]CC + CSCNC([O])=O", "bond_dissociation_enthalpy_kj_per_mol": 377.5}
{"bond": "C-O", "radicals_formed": "CCC[O] + CSCN[C]=O", "bond_dissociation_enthalpy_kj_per_mol": 416.4}
{"bond": "C-N", "radicals_formed": "CCCO[C]=O + CSC[NH]", "bond_dissociation_enthalpy_kj_per_mol": 424.7}
{"bond": "C-N", "radicals_formed": "CCCOC([NH])=O + [CH2]SC", "bond_dissociation_enthalpy_kj_per_mol": 373.6}
{"bond": "C-S", "radicals_formed": "[CH2]NC(=O)OCCC + C[S]", "bond_dissociation_enthalpy_kj_per_mol": 284.0}
{"bond": "C-S", "radicals_formed": "CCCOC(=O)NC[S] + [CH3]", "bond_dissociation_enthalpy_kj_per_mol": 314.0}
{"bond": "C-H", "radicals_formed": "[CH2]CCOC(=O)NCSC + [H]", "bond_dissociation_enthalpy_kj_per_mol": 425.5}
{"bond": "C-H", "radicals_formed": "C[CH]COC(=O)NCSC + [H]", "bond_dissociation_enthalpy_kj_per_mol": 415.2}
{"bond": "C-H", "radicals_formed": "CC[CH]OC(=O)NCSC + [H]", "bond_dissociation_enthalpy_kj_per_mol": 410.5}
{"bond": "N-H", "radicals_formed": "CCCOC(=O)[N]CSC + [H]", "bond_dissociation_enthalpy_kj_per_mol": 450.3}
{"bond": "C-H", "radicals_formed": "CCCOC(=O)N[CH]SC + [H]", "bond_dissociation_enthalpy_kj_per_mol": 385.4}
{"bond": "C-H", "radicals_formed": "[CH2]SCNC(=O)OCCC + [H]", "bond_dissociation_enthalpy_kj_per_mol": 395.1}

FC(F)(F)c1cc(Br)[nH]n1

{"bond": "C-F", "radicals_formed": "[F] + F[C](F)c1cc(Br)[nH]n1", "bond_dissociation_enthalpy_kj_per_mol": 528.4}
{"bond": "C-C", "radicals_formed": "F[C](F)F + Brc1c[c]n[nH]1", "bond_dissociation_enthalpy_kj_per_mol": 472.2}
{"bond": "C-Br", "radicals_formed": "FC(F)(F)c1c[c][nH]n1 + [Br]", "bond_dissociation_enthalpy_kj_per_mol": 359.3}
{"bond": "C-H", "radicals_formed": "FC(F)(F)c1[c]c(Br)[nH]n1 + [H]", "bond_dissociation_enthalpy_kj_per_mol": 514.5}
{"bond": "N-H", "radicals_formed": "FC(F)(F)C1=N[N]C(Br)=C1 + [H]", "bond_dissociation_enthalpy_kj_per_mol": 444.6}

SCCCCCc1ccccc1

{"bond": "C-S", "radicals_formed": "[SH] + [CH2]CCCCc1ccccc1", "bond_dissociation_enthalpy_kj_per_mol": 313.0}
{"bond": "C-C", "radicals_formed": "[CH2]S + [CH2]CCCc1ccccc1", "bond_dissociation_enthalpy_kj_per_mol": 347.7}
{"bond": "C-C", "radicals_formed": "[CH2]CS + [CH2]CCc1ccccc1", "bond_dissociation_enthalpy_kj_per_mol": 369.8}
{"bond": "C-C", "radicals_formed": "[CH2]CCS + [CH2]Cc1ccccc1", "bond_dissociation_enthalpy_kj_per_mol": 374.8}
{"bond": "C-C", "radicals_formed": "[CH2]CCCS + [CH2]c1ccccc1", "bond_dissociation_enthalpy_kj_per_mol": 323.5}
{"bond": "C-C", "radicals_formed": "[CH2]CCCCS + [c]1ccccc1", "bond_dissociation_enthalpy_kj_per_mol": 430.4}
{"bond": "S-H", "radicals_formed": "[S]CCCCCc1ccccc1 + [H]", "bond_dissociation_enthalpy_kj_per_mol": 363.1}
{"bond": "C-H", "radicals_formed": "S[CH]CCCCc1ccccc1 + [H]", "bond_dissociation_enthalpy_kj_per_mol": 389.7}
{"bond": "C-H", "radicals_formed": "SC[CH]CCCc1ccccc1 + [H]", "bond_dissociation_enthalpy_kj_per_mol": 405.7}
{"bond": "C-H", "radicals_formed": "SCC[CH]CCc1ccccc1 + [H]", "bond_dissociation_enthalpy_kj_per_mol": 414.2}
{"bond": "C-H", "radicals_formed": "SCCC[CH]Cc1ccccc1 + [H]", "bond_dissociation_enthalpy_kj_per_mol": 413.7}
{"bond": "C-H", "radicals_formed": "SCCCC[CH]c1ccccc1 + [H]", "bond_dissociation_enthalpy_kj_per_mol": 368.6}
{"bond": "C-H", "radicals_formed": "SCCCCCc1[c]cccc1 + [H]", "bond_dissociation_enthalpy_kj_per_mol": 470.3}
{"bond": "C-H", "radicals_formed": "SCCCCCc1c[c]ccc1 + [H]", "bond_dissociation_enthalpy_kj_per_mol": 470.5}
{"bond": "C-H", "radicals_formed": "SCCCCCc1cc[c]cc1 + [H]", "bond_dissociation_enthalpy_kj_per_mol": 472.3}